Vibrations, calculated (gas phase, harmonic):

C=CO[C@H](/C=C/Cl)C(N)=O, C6H8ClNO2:

Frequencies (harmonic, cm-1): 49, 72, 105, 119, 150, 181, 249, 270, 272, 306, 331, 436, 551, 568, 617, 643, 712, 758, 802, 854, 863, 918, 966, 988, 992, 1007, 1095, 1127, 1230, 1250, 1297, 1313, 1354, 1365, 1391, 1451, 1615, 1679, 1690, 1776, 3055, 3177, 3199, 3214, 3241, 3272, 3608, 3748
Zero-point energy: 358.5 kJ/mol
Entropy at 298.15 K (vibrations below 60 cm^-1 counted as 60): 435.6 J/(mol K)
Rotational constants (GHz): 1.833, 0.602, 0.506

C=CO[C@H](/C=C/Cl)C1CC1, C8H11ClO:

Frequencies (harmonic, cm-1): 66, 73, 83, 134, 149, 163, 232, 249, 302, 328, 410, 459, 592, 651, 708, 778, 799, 836, 837, 852, 894, 921, 946, 958, 986, 989, 1023, 1055, 1078, 1101, 1136, 1201, 1208, 1222, 1240, 1247, 1304, 1316, 1355, 1367, 1431, 1449, 1476, 1520, 1677, 1687, 2999, 3144, 3151, 3177, 3179, 3181, 3205, 3232, 3232, 3246, 3274
Zero-point energy: 451.6 kJ/mol
Entropy at 298.15 K (vibrations below 60 cm^-1 counted as 60): 433.7 J/(mol K)
Rotational constants (GHz): 1.418, 0.691, 0.506

C=CO[C@H](/C=C\Cl)OC(C)=O, C7H9ClO3:

Frequencies (harmonic, cm-1): 22, 47, 58, 77, 93, 138, 170, 206, 241, 259, 371, 436, 489, 526, 589, 601, 638, 649, 715, 749, 782, 870, 939, 952, 973, 978, 997, 1035, 1072, 1077, 1141, 1215, 1241, 1280, 1346, 1362, 1370, 1411, 1430, 1454, 1480, 1487, 1682, 1692, 1804, 3067, 3131, 3143, 3176, 3184, 3192, 3220, 3227, 3272
Zero-point energy: 399.3 kJ/mol
Entropy at 298.15 K (vibrations below 60 cm^-1 counted as 60): 464.5 J/(mol K)
Rotational constants (GHz): 1.112, 0.694, 0.552

C=CO[C@H](/C=C/Cl)OC(F)(F)F, C6H6ClF3O2:

Frequencies (harmonic, cm-1): 18, 26, 56, 80, 107, 134, 170, 209, 247, 287, 347, 377, 448, 491, 561, 603, 633, 694, 707, 742, 819, 859, 870, 898, 942, 962, 965, 1015, 1096, 1140, 1189, 1216, 1244, 1288, 1306, 1316, 1346, 1399, 1418, 1439, 1686, 1704, 3106, 3176, 3200, 3201, 3238, 3280
Zero-point energy: 312.5 kJ/mol
Entropy at 298.15 K (vibrations below 60 cm^-1 counted as 60): 470.3 J/(mol K)
Rotational constants (GHz): 0.932, 0.496, 0.361